Isomers (calculated, gas phase, 298.15 K):

C13H17NO2 (±0.011 eV)

| isomer | ΔH relative to the lowest isomer listed (eV) |
| --- | --- |
| COC(=O)[C@H](c1ccccc1)[C@H]1CCCN1 | 0.000 |
| COC(=O)[C@H](c1ccccc1)[C@@H]1CCCN1 | 0.025 |

C13H19NO4 (±0.012 eV)

| isomer | ΔH relative to the lowest isomer listed (eV) |
| --- | --- |
| Cc1ncc(O[C@H]2CCC[C@@H]3OCO[C@@H]3CC2)o1 | 0.000 |
| Cc1ncc(O[C@H]2CCC[C@@H]3OCO[C@H]3CC2)o1 | 0.022 |
| Cc1ncc(O[C@H]2CCC[C@H]3OCO[C@H]3CC2)o1 | 0.040 |
| Cc1ncc(O[C@H]2CCC[C@H]3OCO[C@@H]3CC2)o1 | 0.041 |

C9H14N6O (±0.03 eV)

| isomer | ΔH relative to the lowest isomer listed (eV) |
| --- | --- |
| CCOc1cnc(N(C)Cc2nc[nH]n2)[nH]1 | 0.000 |
| CO[C@H]1CN[C@@H]1/N=C/NNc1cncnc1 | 2.056 |

C17H26N2 (±0.013 eV)

| isomer | ΔH relative to the lowest isomer listed (eV) |
| --- | --- |
| c1ccc(N[C@]23CCCCCC[C@@H]2CNCC3)cc1 | 0.000 |
| c1ccc(N[C@]23CCCCCC[C@H]2CNCC3)cc1 | 0.007 |